# Bond strengths (computed, isolated molecules, 298.15 K, some bonds left out, machine-learned potential, ±0.5 kcal/mol)

## CC(=O)OC(CF)CCF

bond: radicals formed; bond dissociation enthalpy (kcal/mol)
C-F: [CH2]CC(CF)OC(C)=O + fluorine atom, [F]; 113.4
C-F: [CH2]C(CCF)OC(C)=O + fluorine atom, [F]; 113.0
C-H: CC(=O)OC([CH]CF)CF + hydrogen atom, [H]; 102.1
C-O: acetyl radical, C[C]=O + [O]C(CF)CCF; 101.0
C-H: CC(=O)OC(CF)C[CH]F + hydrogen atom, [H]; 100.3
C-H: CC(=O)O[C](CF)CCF + hydrogen atom, [H]; 100.1
C-H: CC(=O)OC([CH]F)CCF + hydrogen atom, [H]; 100.0
C-H: [CH2]C(=O)OC(CF)CCF + hydrogen atom, [H]; 98.6
C-C: methyl radical, [CH3] + O=[C]OC(CF)CCF; 94.8
C-C: [CH2]C(CF)OC(C)=O + [CH2]F; 93.8
C-C: CC(=O)O[CH]CCF + [CH2]F; 91.1
C-O: CC([O])=O + FC[CH]CCF; 90.1
C-C: CC(=O)O[CH]CF + [CH2]CF; 90.1

## CC(=O)OC(CN(C)C)C(F)F

C-F: CC(=O)OC([CH]F)CN(C)C + fluorine atom, [F]; 120.1
C-H: CC(=O)OC(CN(C)C)[C](F)F + hydrogen atom, [H]; 102.3
C-H: CC(=O)O[C](CN(C)C)C(F)F + hydrogen atom, [H]; 98.8
C-H: [CH2]C(=O)OC(CN(C)C)C(F)F + hydrogen atom, [H]; 98.6
C-O: acetyl radical, C[C]=O + CN(C)CC([O])C(F)F; 96.5
C-C: methyl radical, [CH3] + CN(C)CC(O[C]=O)C(F)F; 95.4
C-H: [CH2]N(C)CC(OC(C)=O)C(F)F + hydrogen atom, [H]; 92.6
C-C: CC(=O)O[CH]CN(C)C + F[CH]F; 92.5
C-H: CC(=O)OC([CH]N(C)C)C(F)F + hydrogen atom, [H]; 90.9
C-O: CC([O])=O + CN(C)C[CH]C(F)F; 88.1
C-C: CC(=O)O[CH]C(F)F + [CH2]N(C)C; 81.9
C-N: [CH2]C(OC(C)=O)C(F)F + C[N]C; 80.6
C-N: C[N]CC(OC(C)=O)C(F)F + methyl radical, [CH3]; 77.6

## CC(=O)OC(CN(C)C)c1ccc(C#N)cc1

C-C: CC(=O)OC(CN(C)C)c1cc[c]cc1 + [C]#N; 134.0
C-H: CC(=O)OC(CN(C)C)c1c[c]c(C#N)cc1 + hydrogen atom, [H]; 114.6
C-H: CC(=O)OC(CN(C)C)c1[c]cc(C#N)cc1 + hydrogen atom, [H]; 114.0
C-C: CC(=O)O[CH]CN(C)C + N#Cc1cc[c]cc1; 102.8
C-H: [CH2]C(=O)OC(CN(C)C)c1ccc(C#N)cc1 + hydrogen atom, [H]; 100.4
C-O: acetyl radical, C[C]=O + CN(C)CC([O])c1ccc(C#N)cc1; 95.1
C-C: methyl radical, [CH3] + CN(C)CC(O[C]=O)c1ccc(C#N)cc1; 95.0
C-H: [CH2]N(C)CC(OC(C)=O)c1ccc(C#N)cc1 + hydrogen atom, [H]; 92.8
C-H: CC(=O)OC([CH]N(C)C)c1ccc(C#N)cc1 + hydrogen atom, [H]; 91.0
C-H: CC(=O)O[C](CN(C)C)c1ccc(C#N)cc1 + hydrogen atom, [H]; 86.5
C-N: [CH2]C(OC(C)=O)c1ccc(C#N)cc1 + C[N]C; 80.9
C-N: C[N]CC(OC(C)=O)c1ccc(C#N)cc1 + methyl radical, [CH3]; 78.7
C-O: CC([O])=O + CN(C)C[CH]c1ccc(C#N)cc1; 76.7
C-C: CC(=O)O[CH]c1ccc(C#N)cc1 + [CH2]N(C)C; 68.2

## CC(=O)OC(CO)OC(F)(F)F

C-F: CC(=O)OC(CO)O[C](F)F + fluorine atom, [F]; 127.8
O-H: CC(=O)OC(C[O])OC(F)(F)F + hydrogen atom, [H]; 107.6
C-H: CC(=O)O[C](CO)OC(F)(F)F + hydrogen atom, [H]; 102.6
C-O: CC(=O)OC([O])CO + F[C](F)F; 101.0
C-O: CC(=O)O[CH]CO + [O]C(F)(F)F; 100.8
C-H: [CH2]C(=O)OC(CO)OC(F)(F)F + hydrogen atom, [H]; 98.8
C-O: acetyl radical, C[C]=O + [O]C(CO)OC(F)(F)F; 96.9
C-O: [CH2]C(OC(C)=O)OC(F)(F)F + hydroxyl radical, [OH]; 96.5
C-C: methyl radical, [CH3] + O=[C]OC(CO)OC(F)(F)F; 96.5
C-H: CC(=O)OC([CH]O)OC(F)(F)F + hydrogen atom, [H]; 95.3
C-O: CC([O])=O + OC[CH]OC(F)(F)F; 92.4
C-C: CC(=O)O[CH]OC(F)(F)F + [CH2]O; 91.2

## CC(=O)OC(CO)c1ccco1

C-H: CC(=O)OC(CO)c1[c]cco1 + hydrogen atom, [H]; 121.4
C-H: CC(=O)OC(CO)c1c[c]co1 + hydrogen atom, [H]; 120.6
C-H: CC(=O)OC(CO)c1cc[c]o1 + hydrogen atom, [H]; 120.4
C-C: CC(=O)O[CH]CO + [c]1ccco1; 110.9
O-H: CC(=O)OC(C[O])c1ccco1 + hydrogen atom, [H]; 106.6
C-O: acetyl radical, C[C]=O + [O]C(CO)c1ccco1; 101.0
C-H: [CH2]C(=O)OC(CO)c1ccco1 + hydrogen atom, [H]; 98.6
C-O: [CH2]C(OC(C)=O)c1ccco1 + hydroxyl radical, [OH]; 96.3
C-C: methyl radical, [CH3] + O=[C]OC(CO)c1ccco1; 94.8
C-H: CC(=O)OC([CH]O)c1ccco1 + hydrogen atom, [H]; 93.5
C-H: CC(=O)O[C](CO)c1ccco1 + hydrogen atom, [H]; 86.2
C-C: CC(=O)O[CH]c1ccco1 + [CH2]O; 74.8
C-O: CC([O])=O + OC[CH]c1ccco1; 74.8

## CC(=O)OC(COC(F)(F)F)S(C)=O

C-F: CC(=O)OC(CO[C](F)F)S(C)=O + fluorine atom, [F]; 128.3
C-O: CC(=O)OC(C[O])S(C)=O + F[C](F)F; 103.3
C-H: [CH2]S(=O)C(COC(F)(F)F)OC(C)=O + hydrogen atom, [H]; 101.2
C-H: [CH2]C(=O)OC(COC(F)(F)F)S(C)=O + hydrogen atom, [H]; 98.6
C-H: CC(=O)OC([CH]OC(F)(F)F)S(C)=O + hydrogen atom, [H]; 98.3
C-H: CC(=O)O[C](COC(F)(F)F)S(C)=O + hydrogen atom, [H]; 97.4
C-C: methyl radical, [CH3] + CS(=O)C(COC(F)(F)F)O[C]=O; 97.0
C-O: [CH2]C(OC(C)=O)S(C)=O + [O]C(F)(F)F; 96.5
C-C: CC(=O)O[CH]S(C)=O + [CH2]OC(F)(F)F; 89.0
C-O: CC([O])=O + CS(=O)[CH]COC(F)(F)F; 85.9
C-S: CC(=O)OC(COC(F)(F)F)[S]=O + methyl radical, [CH3]; 55.3
C-S: CC(=O)O[CH]COC(F)(F)F + C[S]=O; 49.4